Electron affinities of radicals (computed, isolated molecules, 298.15 K, from a machine-learned potential, ±2 kJ/mol)

radical                    anion                       electron affinity (kJ/mol)
NC[CH]C(=O)CC(O)OC(F)(F)F  NC[CH-]C(=O)CC(O)OC(F)(F)F  281